Relaxed molecules, computed positions (Å). Atoms in no particular order

32
C15H16O
C -0.591 3.097 3.839
C 0.929 -1.945 -3.491
H -0.196 -0.545 0.225
H -0.066 3.953 5.739
H -1.552 3.004 5.759
H 0.995 2.140 -0.630
H -1.313 -5.936 -3.668
C 0.693 -0.263 -1.721
O 0.785 -5.602 -3.658
C 0.176 -4.334 -3.357
C 0.233 3.785 2.949
H -1.138 0.327 1.954
H -1.536 4.611 5.036
C -0.957 3.697 5.167
H -0.611 -5.225 -5.212
C 0.514 -1.522 -2.171
H 1.144 -3.360 -5.027
C 0.784 -3.172 -4.022
C 0.485 1.444 0.029
H 0.039 -2.242 -1.515
C -0.735 1.293 2.223
C 0.567 3.239 1.719
H -1.717 1.296 4.122
H 1.398 -1.184 -4.104
H -0.102 -4.229 -2.315
C -1.069 1.845 3.452
H 1.209 3.790 1.044
C 0.286 0.187 -0.414
C -0.532 -5.352 -4.140
H 1.167 0.467 -2.371
C 0.096 1.979 1.332
H 0.616 4.760 3.222

Bonds of each atom but hydrogen, with their lengths:
C1: C11 1.394, C14 1.503, C26 1.395
C2: C16 1.447, C18 1.345, H24 1.084
C8: C16 1.349, C28 1.441, H30 1.086
O9: C10 1.439, C29 1.425
C10: O9 1.439, C18 1.470, H25 1.084, C29 1.467
C11: C1 1.394, C22 1.387, H32 1.083
C14: C1 1.503, H4 1.089, H5 1.088, H13 1.090
C16: C2 1.447, C8 1.349, H20 1.084
C18: C2 1.345, C10 1.470, H17 1.084
C19: H6 1.086, C28 1.348, C31 1.461
C21: H12 1.081, C26 1.388, C31 1.398
C22: C11 1.387, H27 1.082, C31 1.400
C26: C1 1.395, C21 1.388, H23 1.082
C28: H3 1.085, C8 1.441, C19 1.348
C29: H7 1.083, O9 1.425, C10 1.467, H15 1.082
C31: C19 1.461, C21 1.398, C22 1.400

Double bonds: C2=C18, C8=C16, C19=C28
Aromatic bonds: C1:C11, C1:C26, C11:C22, C21:C26, C21:C31, C22:C31

C19=C28 E: C31 and C8 on opposite sides
C8=C16 E: C28 and C2 on opposite sides
C2=C18 Z: C16 and C10 on the same side

SMILES: Cc1ccc(/C=C/C=C/C=C\[C@H]2CO2)cc1

Atoms in the order of the SMILES: C14, C1, C11, C22, C31, C19, C28, C8, C16, C2, C18, C10, C29, O9, C21, C26


25
C11H12O2
C -0.705 0.394 -0.521
H -1.528 0.514 1.505
H 0.388 2.705 0.460
C 1.439 -2.414 0.900
C 0.479 -0.505 -0.230
C -1.840 -0.437 -1.076
C 1.729 -0.219 -0.773
O -2.660 -1.023 -0.418
H 1.320 -3.270 1.550
O -1.820 -0.484 -2.424
H -2.625 2.735 1.217
H -2.544 -1.068 -2.684
H 3.538 -2.745 0.581
H -1.936 2.859 -0.464
H 1.841 0.635 -1.430
C -1.823 2.479 0.541
H -0.629 -1.848 1.027
C -0.425 2.388 1.097
C 2.828 -1.018 -0.480
C 0.342 -1.612 0.610
H -0.281 2.586 2.148
H 3.793 -0.785 -0.909
H -0.410 1.109 -1.291
C -1.161 1.144 0.707
C 2.686 -2.119 0.356

Bonds of each atom but hydrogen, with their lengths:
C1: C5 1.515, C6 1.512, H23 1.091, C24 1.509
C4: H9 1.081, C20 1.390, C25 1.392
C5: C1 1.515, C7 1.393, C20 1.396
C6: C1 1.512, O8 1.204, O10 1.349
C7: C5 1.393, H15 1.083, C19 1.390
O8: C6 1.204
O10: C6 1.349, H12 0.966
C16: H11 1.080, H14 1.080, C18 1.507, C24 1.499
C18: H3 1.080, C16 1.507, H21 1.079, C24 1.497
C19: C7 1.390, H22 1.081, C25 1.390
C20: C4 1.390, C5 1.396, H17 1.083
C24: C1 1.509, H2 1.081, C16 1.499, C18 1.497
C25: C4 1.392, H13 1.081, C19 1.390

Double bond: C6=O8
Aromatic bonds: C4:C20, C4:C25, C5:C7, C5:C20, C7:C19, C19:C25

C1 [C@H]: H23, C5, C24 anticlockwise seen from C6

SMILES: O=C(O)[C@H](c1ccccc1)C1CC1

Atoms in the order of the SMILES: O8, C6, O10, C1, C5, C20, C4, C25, C19, C7, C24, C18, C16


31
C11H13F3N2O2
C 0.082 1.209 -0.578
C 1.782 -0.608 -0.976
O -0.308 -2.909 -0.942
H -1.954 0.809 -1.121
O 2.952 -0.412 -1.242
N 1.415 -1.593 -0.082
C 0.072 -1.966 0.109
C 0.900 1.963 0.263
H -2.921 2.400 0.484
C -1.296 1.384 -0.481
H -0.039 -2.474 1.063
H -2.483 4.252 1.976
H -0.954 4.645 2.495
C -1.023 3.039 1.258
C -1.615 -3.172 -1.008
H 1.014 3.437 1.814
H -0.103 -0.383 -2.004
C 0.679 0.245 -1.576
H 1.975 1.847 0.205
F -1.824 -4.071 -1.949
C 0.361 2.865 1.168
H 2.613 -3.321 -0.292
F -2.341 -2.081 -1.308
H 2.146 -2.892 1.367
H 1.154 0.785 -2.393
H 3.376 -1.940 0.506
H -0.590 -1.107 0.064
F -2.106 -3.643 0.146
C -1.846 2.286 0.423
C 2.451 -2.495 0.401
N -1.569 3.901 2.211

Bonds of each atom but hydrogen, with their lengths:
C1: C8 1.395, C10 1.392, C18 1.511
C2: O5 1.216, N6 1.380, C18 1.518
O3: C7 1.462, C15 1.335
O5: C2 1.216
N6: C2 1.380, C7 1.407, C30 1.456
C7: O3 1.462, N6 1.407, H11 1.087, H27 1.085
C8: C1 1.395, H19 1.083, C21 1.387
C10: C1 1.392, H4 1.083, C29 1.390
C14: C21 1.398, C29 1.393, N31 1.396
C15: O3 1.335, F20 1.318, F23 1.344, F28 1.340
C18: C1 1.511, C2 1.518, H17 1.090, H25 1.088
F20: C15 1.318
C21: C8 1.387, C14 1.398, H16 1.082
F23: C15 1.344
F28: C15 1.340
C29: H9 1.083, C10 1.390, C14 1.393
C30: N6 1.456, H22 1.090, H24 1.088, H26 1.084
N31: H12 1.007, H13 1.006, C14 1.396

Double bond: C2=O5
Aromatic bonds: C1:C8, C1:C10, C8:C21, C10:C29, C14:C21, C14:C29

SMILES: CN(COC(F)(F)F)C(=O)Cc1ccc(N)cc1

Atoms in the order of the SMILES: C30, N6, C7, O3, C15, F28, F23, F20, C2, O5, C18, C1, C10, C29, C14, N31, C21, C8